## Calculated geometry and vibrations of COc1nc(O[C@H]2C[C@@H]3CCCNC[C@H]3O2)cc(C#N)c1O, C15H19N3O4 (isolated molecules, Å, at the energy minimum)

41
COc1nc(O[C@H]2C[C@@H]3CCCNC[C@H]3O2)cc(C#N)c1O
C -4.283 1.987 0.060
O -3.666 2.785 1.072
C -2.318 2.755 1.107
N -1.638 2.060 0.224
C -0.309 2.051 0.320
O 0.413 1.349 -0.583
C -0.298 0.412 -1.397
C 0.729 -0.198 -2.328
C 1.329 -1.280 -1.434
C 2.098 -2.383 -2.143
C 2.960 -3.254 -1.211
C 2.529 -3.309 0.254
N 1.112 -3.613 0.449
C 0.276 -2.430 0.602
C 0.066 -1.785 -0.747
O -0.793 -0.639 -0.614
C 0.386 2.746 1.293
C -0.355 3.492 2.217
C 0.311 4.230 3.250
N 0.872 4.815 4.075
C -1.738 3.505 2.139
O -2.489 4.201 3.020
H -4.010 2.351 -0.928
H -3.975 0.949 0.155
H -5.350 2.091 0.223
H -1.135 0.919 -1.868
H 0.221 -0.650 -3.182
H 1.447 0.536 -2.684
H 1.964 -0.786 -0.693
H 2.740 -1.944 -2.908
H 1.376 -3.010 -2.671
H 3.989 -2.887 -1.223
H 2.986 -4.270 -1.605
H 2.789 -2.365 0.751
H 3.117 -4.087 0.743
H 1.003 -4.199 1.263
H -0.690 -2.731 1.006
H 0.713 -1.685 1.282
H -0.428 -2.508 -1.405
H 1.463 2.712 1.335
H -3.413 4.064 2.785

Harmonic vibrations (cm^-1): 14, 26, 46, 68, 72, 89, 124, 133, 148, 154, 183, 193, 222, 254, 264, 292, 316, 332, 352, 355, 378, 399, 418, 430, 436, 452, 474, 498, 523, 544, 568, 627, 632, 654, 686, 710, 737, 765, 767, 784, 833, 844, 855, 872, 895, 940, 946, 953, 982, 993, 1025, 1043, 1055, 1077, 1095, 1106, 1114, 1122, 1154, 1175, 1185, 1187, 1193, 1204, 1220, 1226, 1258, 1266, 1277, 1284, 1304, 1309, 1327, 1339, 1348, 1354, 1362, 1380, 1389, 1390, 1403, 1423, 1434, 1436, 1448, 1485, 1486, 1491, 1494, 1495, 1505, 1507, 1512, 1513, 1520, 1640, 1675, 2288, 2958, 2970, 3011, 3030, 3038, 3044, 3058, 3058, 3070, 3077, 3091, 3092, 3127, 3135, 3140, 3176, 3235, 3567, 3794
Zero-point energy: 9.201 eV
Entropy at 298.15 K (vibrations below 60 cm^-1 counted as 60): 605.1 J/(mol K)
Rotational constants (GHz): 0.504, 0.144, 0.129